Effects of one substituent, calculated (gas phase, 298.15 K, ±2 kJ/mol):

**Bond dissociation enthalpy**

substituent: molecule; product; bond dissociation enthalpy (kJ/mol)
4-pyridyl: NC(Cc1ccco1)c1ccncc1; N[C](Cc1ccco1)c1ccncc1 + [H]; 339
benzyl: NC(Cc1ccccc1)Cc1ccco1; N[C](Cc1ccccc1)Cc1ccco1 + [H]; 383
dimethylamino: CN(C)C(N)Cc1ccco1; CN(C)[C](N)Cc1ccco1 + [H]; 385
cyanomethyl: N#CCC(N)Cc1ccco1; N#CC[C](N)Cc1ccco1 + [H]; 387
H: NCCc1ccco1; N[CH]Cc1ccco1 + [H]; 387
hydroxy: NC(O)Cc1ccco1; N[C](O)Cc1ccco1 + [H]; 395

acetyl: CC(=O)C(=O)COc1ccccc1; CC(=O)C(=O)[CH]Oc1ccccc1 + [H]; 347
trifluoromethyl: O=C(COc1ccccc1)C(F)(F)F; O=C([CH]Oc1ccccc1)C(F)(F)F + [H]; 349
H: O=CCOc1ccccc1; O=C[CH]Oc1ccccc1 + [H]; 354
fluoromethyl: O=C(CF)COc1ccccc1; O=C([CH]Oc1ccccc1)CF + [H]; 356
vinyl: C=CC(=O)COc1ccccc1; C=CC(=O)[CH]Oc1ccccc1 + [H]; 358
phenyl: O=C(COc1ccccc1)c1ccccc1; O=C([CH]Oc1ccccc1)c1ccccc1 + [H]; 364
mercapto: O=C(S)COc1ccccc1; O=C(S)[CH]Oc1ccccc1 + [H]; 366
methylthio: CSC(=O)COc1ccccc1; CSC(=O)[CH]Oc1ccccc1 + [H]; 368

**Proton affinity**

substituent: molecule; product; proton affinity (kJ/mol)
trifluoromethyl: CONC(=O)NC(F)(F)F; CONC(=[OH+])NC(F)(F)F; 840
bromo: CONC(=O)NBr; CONC(=[OH+])NBr; 868
methylsulfonyl: CONC(=O)NS(C)(=O)=O; CONC(=[OH+])NS(C)(=O)=O; 870
H: CONC(N)=O; CONC(N)=[OH+]; 875
propynyl: CC#CNC(=O)NOC; CC#CNC(=[OH+])NOC; 891
4-aminophenyl: CONC(=O)Nc1ccc(N)cc1; CONC(=[OH+])Nc1ccc(N)cc1; 925